**Computed bond lengths and angles (gas phase, atoms numbered as in the SMILES, hydrogens last)**

CC(=O)Nc1ncc(NC(=O)Nc2cnoc2)c2oncc12

bond,length (Å)
C1-C2,1.508
C2=O3,1.214
C2-N4,1.369
N4-C5,1.396
C5:N6,1.322
N6:C7,1.348
C7:C8,1.387
C8-N9,1.397
N9-C10,1.375
C10=O11,1.214
C10-N12,1.373
N12-C13,1.393
C13:C14,1.419
C14:N15,1.307
N15:O16,1.380
O16:C17,1.348
C8:C18,1.394
C18:O19,1.340
O19:N20,1.419
N20:C21,1.298
C21:C22,1.439
C22:C5,1.409
C17:C13,1.359
C22:C18,1.385

angle,value (degrees)
C1-C2-O3,122.5
C1-C2-N4,113.9
O3-C2-N4,123.5
C2-N4-C5,130.3
N4-C5-N6,112.3
N4-C5-C22,127.1
N6-C5-C22,120.6
C5-N6-C7,121.5
N6-C7-C8,123.2
C7-C8-N9,128.1
C7-C8-C18,114.0
N9-C8-C18,117.9
C8-N9-C10,125.6
N9-C10-O11,124.0

CC(=O)Nc1ncc(NCN(N)C=O)cn1

bond,length (Å)
C1-C2,1.500
C2=O3,1.214
C2-N4,1.389
N4-C5,1.383
C5:N6,1.339
N6:C7,1.326
C7:C8,1.394
C8-N9,1.407
N9-C10,1.448
C10-N11,1.450
N11-N12,1.411
N11-C13,1.363
C13=O14,1.213
C8:C15,1.389
C15:N16,1.332
N16:C5,1.330

angle,value (degrees)
C1-C2-O3,122.6
C1-C2-N4,119.6
O3-C2-N4,117.8
C2-N4-C5,132.8
N4-C5-N6,113.6
N4-C5-N16,120.2
N6-C5-N16,126.2
C5-N6-C7,116.2
N6-C7-C8,123.1
C7-C8-N9,122.3
C7-C8-C15,115.1
N9-C8-C15,122.5
C8-N9-C10,116.2
N9-C10-N11,114.3